Tautomers (computed, isolated molecules, 298.15 K, from a machine-learned potential, ±1.7 kJ/mol)

tautomer A	tautomer B	ΔH (A to B) (kJ/mol)	ΔG (A to B) (kJ/mol)	B at equilibrium (%)
CCCC(Br)OC(C)=O	C=C(O)OC(Br)CCC	108.2	112.2	<1